Computed isomers (isolated molecules, 298.15 K):

C10H10N6OS4 (±0.3 kcal/mol):

isomer: ΔH relative to the lowest isomer listed (kcal/mol)
N#Cc1nscc1S[C@@H]1CCS[C@H](SCc2nnon2)N1: 1.9
N#Cc1nscc1S[C@@H]1CCS[C@@H](SCc2nnon2)N1: 0.0

C7H12OS (±0.19 kcal/mol):

CCCC(=O)/C=C\CS: 0.9
CCCC(=O)/C=C/CS: 0.0

C8H17NO (±0.5 kcal/mol):

CCC(C)(C)CNC(C)=O: 0.0
NCOC1CCCCCC1: 25.0
CO[C@@H]1CC[C@@H](N(C)C)C1: 40.0
CO[C@@H]1CCC[C@H](CN)C1: 24.5
CC[C@@H]1CCC[C@H](CN)O1: 17.4
N[C@@H](CCCO)C1CCC1: 38.8

C7H16NOP (±0.2 kcal/mol):

CO[C@@H]1CC[C@@H](P(C)C)N1: 0.8
CO[C@@H]1CC[C@H](P(C)C)N1: 0.0